Conformers (computed, gas phase, atoms numbered as in the SMILES, hydrogens last, ±0.4 kJ/mol):

CS(=O)(=O)[C@H]1N[C@H]1COC1CCSCC1

| conformer | shape | ΔE (kJ/mol) |
| --- | --- | --- |
| 1 | C1-S2-C5-N6 87°; N6-C7-C8-O9 178°; C7-C8-O9-C10 -76°; C8-O9-C10-C11 -73°; O9 on C10 axial | 0.00 |
| 2 | C1-S2-C5-N6 96°; N6-C7-C8-O9 -82°; C7-C8-O9-C10 -174°; C8-O9-C10-C11 -70°; O9 on C10 axial | 0.22 |
| 3 | C1-S2-C5-N6 92°; N6-C7-C8-O9 153°; C7-C8-O9-C10 -144°; C8-O9-C10-C11 -74°; O9 on C10 equatorial | 2.31 |
| 4 | C1-S2-C5-N6 59°; N6-C7-C8-O9 -97°; C7-C8-O9-C10 163°; C8-O9-C10-C11 -170°; O9 on C10 equatorial | 3.59 |
| 5 | C1-S2-C5-N6 21°; N6-C7-C8-O9 -90°; C7-C8-O9-C10 -179°; C8-O9-C10-C11 -70°; O9 on C10 axial | 4.89 |

O=C(O)CCC(=O)NC[SiH3]

| conformer | shape | ΔE (kJ/mol) |
| --- | --- | --- |
| 1 | O1-C2-O3-H11 1°; O1-C2-C4-C5 -2°; C2-C4-C5-C6 -67°; C4-C5-C6-O7 -52°; C5-C6-N8-C9 -172° | 0.00 |
| 2 | O1-C2-O3-H11 0°; O1-C2-C4-C5 -6°; C2-C4-C5-C6 -76°; C4-C5-C6-O7 -85°; C5-C6-N8-C9 -173°; hydrogen bond N8-H···O1 2.22 Å | 1.40 |
| 3 | O1-C2-O3-H11 0°; O1-C2-C4-C5 -5°; C2-C4-C5-C6 -78°; C4-C5-C6-O7 -92°; C5-C6-N8-C9 -176°; hydrogen bond N8-H···O1 2.18 Å | 1.50 |
| 4 | O1-C2-O3-H11 -1°; O1-C2-C4-C5 5°; C2-C4-C5-C6 68°; C4-C5-C6-O7 41°; C5-C6-N8-C9 177° | 1.98 |
| 5 | O1-C2-O3-H11 178°; O1-C2-C4-C5 -119°; C2-C4-C5-C6 -84°; C4-C5-C6-O7 28°; C5-C6-N8-C9 -176°; hydrogen bond O3-H···O7 1.71 Å | 4.82 |

O[C@H](F)C[C@@H]1CO1

| conformer | shape | ΔE (kJ/mol) |
| --- | --- | --- |
| 1 | H8-O1-C2-F3 83°; O1-C2-C4-C5 56°; C2-C4-C5-C6 33°; hydrogen bond O1-H···O7 1.87 Å | 0.00 |
| 2 | H8-O1-C2-F3 -69°; O1-C2-C4-C5 179°; C2-C4-C5-C6 143° | 6.06 |
| 3 | H8-O1-C2-F3 97°; O1-C2-C4-C5 -48°; C2-C4-C5-C6 144°; hydrogen bond O1-H···O7 2.25 Å | 8.37 |
| 4 | H8-O1-C2-F3 -67°; O1-C2-C4-C5 58°; C2-C4-C5-C6 -94° | 10.83 |
| 5 | H8-O1-C2-F3 -65°; O1-C2-C4-C5 -77°; C2-C4-C5-C6 27° | 11.42 |